Deprotonation enthalpy by substituent (calculated, gas phase, 298.15 K, ±1.9 kJ/mol):

substituent: molecule; product; deprotonation enthalpy (kJ/mol)
- nitro: O=C(CS)C[N+](=O)[O-]; O=C([CH-]S)C[N+](=O)[O-]; 1421.3
- methylsulfonyl: CS(=O)(=O)CC(=O)CS; CS(=O)(=O)CC(=O)[CH-]S; 1422.2
- carbamoyl: NC(=O)CC(=O)CS; NC(=O)CC(=O)[CH-]S; 1429.5
- cyano: N#CCC(=O)CS; N#CCC(=O)[CH-]S; 1430.3
- dimethoxyphosphoryloxy: COP(=O)(OC)OCC(=O)CS; COP(=O)(OC)OCC(=O)[CH-]S; 1436.5
- nitrosooxy: O=NOCC(=O)CS; O=NOCC(=O)[CH-]S; 1440.3
- acetamido: CC(=O)NCC(=O)CS; CC(=O)NCC(=O)[CH-]S; 1441.9
- formyl: O=CCC(=O)CS; O=CCC(=O)[CH-]S; 1442.5
- hydroxy: O=C(CO)CS; O=C([CH-]S)CO; 1445.9
- hydroxymethyl: O=C(CS)CCO; O=C([CH-]S)CCO; 1446.0
- trifluoromethyl: O=C(CS)CC(F)(F)F; O=C([CH-]S)CC(F)(F)F; 1446.0
- azido: [N-]=[N+]=NCC(=O)CS; [N-]=[N+]=NCC(=O)[CH-]S; 1446.5
- bromo: O=C(CS)CBr; O=C([CH-]S)CBr; 1447.2
- acetyl: CC(=O)CC(=O)CS; CC(=O)CC(=O)[CH-]S; 1449.7
- chloro: O=C(CS)CCl; O=C([CH-]S)CCl; 1451.2
- dimethoxyphosphoryl: COP(=O)(CC(=O)CS)OC; COP(=O)(CC(=O)[CH-]S)OC; 1456.8
- acetoxy: CC(=O)OCC(=O)CS; CC(=O)OCC(=O)[CH-]S; 1460.1
- fluoro: O=C(CF)CS; O=C([CH-]S)CF; 1462.4
- ethynyl: C#CCC(=O)CS; C#CCC(=O)[CH-]S; 1466.7
- methoxycarbonyl: COC(=O)CC(=O)CS; COC(=O)CC(=O)[CH-]S; 1469.6
- methylthio: CSCC(=O)CS; CSCC(=O)[CH-]S; 1469.7
- phenyl: O=C(CS)Cc1ccccc1; O=C([CH-]S)Cc1ccccc1; 1470.9
- methoxy: COCC(=O)CS; COCC(=O)[CH-]S; 1473.5
- vinyl: C=CCC(=O)CS; C=CCC(=O)[CH-]S; 1475.7
- benzyl: O=C(CS)CCc1ccccc1; O=C([CH-]S)CCc1ccccc1; 1475.9
- amino: NCC(=O)CS; NCC(=O)[CH-]S; 1476.5
- tert-butyl: CC(C)(C)CC(=O)CS; CC(C)(C)CC(=O)[CH-]S; 1476.6
- aminomethyl: NCCC(=O)CS; NCCC(=O)[CH-]S; 1478.0
- dimethylamino: CN(C)CC(=O)CS; CN(C)CC(=O)[CH-]S; 1478.3
- isopropyl: CC(C)CC(=O)CS; CC(C)CC(=O)[CH-]S; 1481.3
- cyclopropyl: O=C(CS)CC1CC1; O=C([CH-]S)CC1CC1; 1483.3
- ethyl: CCCC(=O)CS; CCCC(=O)[CH-]S; 1484.5
- methyl: CCC(=O)CS; CCC(=O)[CH-]S; 1488.9
- H: CC(=O)CS; CC(=O)[CH-]S; 1490.5